## Bond dissociation enthalpies, computed (gas phase, 298.15 K, some bonds left out, ±2 kJ/mol)

### CCOc1coc(C(C)OCn2c(C(C)(C)C)cnc2F)c1

bond: radicals formed; bond dissociation enthalpy (kJ/mol)
- C-C: methyl radical ([CH3]) + [CH2]Oc1coc(C(C)OCn2c(C(C)(C)C)cnc2F)c1; 371.3
- C-O: ethyl radical ([CH2]C) + CC(OCn1c(C(C)(C)C)cnc1F)c1cc([O])co1; 257.3
- C-O: CC[O] + CC(OCn1c(C(C)(C)C)cnc1F)c1c[c]co1; 437.5
- C-C: CCOc1c[c]oc1 + C[CH]OCn1c(C(C)(C)C)cnc1F; 451.8
- C-C: CCOc1coc([CH]OCn2c(C(C)(C)C)cnc2F)c1 + methyl radical ([CH3]); 321.8
- C-O: C[CH]c1cc(OCC)co1 + CC(C)(C)c1cnc(F)n1C[O]; 304.9
- C-O: CCOc1coc(C(C)[O])c1 + [CH2]n1c(C(C)(C)C)cnc1F; 353.7
- C-N: [CH2]OC(C)c1cc(OCC)co1 + CC(C)(C)C1=CN=C(F)[N]1; 300.3
- C-C: CCOc1coc(C(C)OCn2[c]cnc2F)c1 + tert-butyl radical (C[C](C)C); 449.2
- C-C: CCOc1coc(C(C)OCn2c([C](C)C)cnc2F)c1 + methyl radical ([CH3]); 311.9
- C-F: CCOc1coc(C(C)OCn2[c]ncc2C(C)(C)C)c1 + fluorine atom ([F]); 538.8
- C-H: [CH2]COc1coc(C(C)OCn2c(C(C)(C)C)cnc2F)c1 + hydrogen atom ([H]); 426.1
- C-H: C[CH]Oc1coc(C(C)OCn2c(C(C)(C)C)cnc2F)c1 + hydrogen atom ([H]); 406.9
- C-H: CCOc1[c]oc(C(C)OCn2c(C(C)(C)C)cnc2F)c1 + hydrogen atom ([H]); 500.5
- C-H: CCOc1coc([C](C)OCn2c(C(C)(C)C)cnc2F)c1 + hydrogen atom ([H]); 346.6
- C-H: [CH2]C(OCn1c(C(C)(C)C)cnc1F)c1cc(OCC)co1 + hydrogen atom ([H]); 433.9
- C-H: CCOc1coc(C(C)O[CH]n2c(C(C)(C)C)cnc2F)c1 + hydrogen atom ([H]); 399.3
- C-H: [CH2]C(C)(C)c1cnc(F)n1COC(C)c1cc(OCC)co1 + hydrogen atom ([H]); 422.5
- C-H: CCOc1coc(C(C)OCn2c(C(C)(C)C)[c]nc2F)c1 + hydrogen atom ([H]); 490.5
- C-H: CCOc1[c]c(C(C)OCn2c(C(C)(C)C)cnc2F)oc1 + hydrogen atom ([H]); 507.1

### COC1CCC1C(C)=O

- C-O: methyl radical ([CH3]) + CC(=O)C1CCC1[O]; 344.2
- C-O: methoxy radical (C[O]) + CC(=O)C1[CH]CC1; 374.7
- C-C: COC1[CH]CC1 + acetyl radical (C[C]=O); 361.9
- C-H: [CH2]OC1CCC1C(C)=O + hydrogen atom ([H]); 403.2
- C-H: CO[C]1CCC1C(C)=O + hydrogen atom ([H]); 401.0
- C-H: COC1[CH]CC1C(C)=O + hydrogen atom ([H]); 425.7
- C-H: COC1C[CH]C1C(C)=O + hydrogen atom ([H]); 423.0
- C-H: COC1CC[C]1C(C)=O + hydrogen atom ([H]); 390.7
- C-H: [CH2]C(=O)C1CCC1OC + hydrogen atom ([H]); 402.2

### CC(=O)C1CCCC1C#N

- C-C: methyl radical ([CH3]) + N#CC1CCCC1[C]=O; 358.7
- C-C: acetyl radical (C[C]=O) + N#CC1[CH]CCC1; 340.7
- C-C: CC(=O)C1[CH]CCC1 + [C]#N; 495.1
- C-H: [CH2]C(=O)C1CCCC1C#N + hydrogen atom ([H]); 403.7
- C-H: CC(=O)[C]1CCCC1C#N + hydrogen atom ([H]); 375.5
- C-H: CC(=O)C1[CH]CCC1C#N + hydrogen atom ([H]); 403.9
- C-H: CC(=O)C1C[CH]CC1C#N + hydrogen atom ([H]); 412.8
- C-H: CC(=O)C1CC[CH]C1C#N + hydrogen atom ([H]); 419.0
- C-H: CC(=O)C1CCC[C]1C#N + hydrogen atom ([H]); 369.1